Reaction thermochemistry, calculated (gas phase, 298.15 K, from a machine-learned potential, ±0.04 eV)

| reaction | ΔH (eV) |
| --- | --- |
| CCc1ccnc(S(C)(=O)=O)c1 + O[N+](=O)[O-] ⇌ CCc1cc(S(C)(=O)=O)ncc1[N+](=O)[O-] + O | -1.068 |